Distorted molecules, calculated forces (eV/Å, ±0.009) and positions (Å). Atoms in the order of the SMILES, hydrogens last

# NC(=O)COC(=O)/C=C\c1ccco1

Energy above the relaxed shape: 10.355 eV

atom Fx Fy Fz x y z
N1 8.168 -2.462 -4.553 1.902 0.980 -3.835
C2 3.773 -7.088 9.140 0.804 1.638 -3.679
O3 -6.892 10.773 -12.568 0.279 2.308 -4.348
C4 7.457 4.990 2.162 0.047 1.477 -2.466
O5 7.466 -7.847 2.016 0.702 0.730 -1.655
C6 0.529 0.529 3.179 0.206 0.168 -0.615
O7 -3.437 -0.488 2.109 -0.789 0.714 -0.249
C8 0.758 -0.030 -1.710 1.028 -0.788 0.323
C9 5.530 -0.686 -6.076 0.581 -1.244 1.615
C10 6.771 -6.948 2.742 -0.623 -1.102 2.295
C11 -8.732 8.049 -0.290 -1.652 -0.467 2.493
C12 16.550 -8.394 -6.676 -2.300 -0.704 3.833
C13 0.980 3.239 -2.439 -1.617 -1.844 4.215
O14 -0.106 0.978 -2.107 -0.526 -2.058 3.451
H15 -3.005 -0.583 4.483 2.550 1.167 -4.906
H16 -1.794 1.263 -0.909 2.495 0.426 -3.160
H17 -10.370 -3.092 -2.090 -0.792 1.196 -2.632
H18 -1.244 2.869 -0.460 0.132 2.337 -1.877
H19 -3.568 0.750 2.669 2.165 -1.107 -0.308
H20 -2.756 1.412 0.829 1.494 -1.975 1.849
H21 0.459 -1.754 2.205 -1.961 0.342 1.675
H22 -15.722 6.496 4.450 -3.061 -0.395 4.015
H23 -0.814 -1.977 3.894 -1.313 -2.359 5.013

# C=C[C@H](CC(=O)O)S/C=C\[C@@H]1CO1

Energy above the relaxed shape: 0.168 eV

atom Fx Fy Fz x y z
C1 2.588 -0.348 0.179 2.980 -1.697 1.122
C2 0.120 -0.018 0.015 2.496 -0.456 1.092
C3 -0.011 -0.035 -0.018 1.046 -0.087 0.993
C4 -0.017 0.029 0.000 0.084 -1.262 1.072
C5 0.014 0.003 0.067 0.038 -1.841 2.461
O6 -0.006 -0.003 -0.031 0.105 -1.203 3.479
O7 -0.004 -0.007 -0.027 -0.121 -3.179 2.450
S8 0.007 -0.004 0.002 0.838 0.828 -0.572
C9 0.013 -0.002 0.023 -0.711 1.580 -0.245
C10 -0.025 0.008 -0.029 -1.639 1.827 -1.176
C11 0.024 -0.014 0.012 -1.544 1.427 -2.588
C12 -0.005 0.007 0.012 -2.071 2.289 -3.650
O13 -0.010 0.007 -0.001 -2.797 1.138 -3.227
H14 0.071 -0.051 0.005 2.347 -2.572 1.082
H15 -2.773 0.437 -0.195 4.150 -1.883 1.206
H16 -0.004 0.005 0.001 3.179 0.384 1.134
H17 0.002 0.008 0.012 0.812 0.616 1.795
H18 0.009 -0.019 -0.018 0.330 -2.030 0.344
H19 0.006 0.002 -0.001 -0.927 -0.916 0.845
H20 0.001 0.001 0.007 -0.176 -3.453 3.375
H21 0.004 -0.002 -0.007 -0.864 1.908 0.777
H22 0.001 -0.001 0.001 -2.538 2.362 -0.893
H23 -0.011 0.008 -0.001 -0.746 0.737 -2.840
H24 0.002 -0.003 -0.008 -1.643 2.226 -4.642
H25 0.004 -0.008 -0.003 -2.521 3.237 -3.381

# O=C[C@H](Cl)/C=C\[C@H]1CO1

Energy above the relaxed shape: 0.262 eV

atom Fx Fy Fz x y z
O1 0.234 -0.058 3.023 -2.210 -1.781 -1.906
C2 0.614 1.045 -3.322 -2.070 -1.743 -0.667
C3 0.028 -0.629 -0.519 -1.141 -0.729 0.013
Cl4 -0.200 0.286 0.329 -2.141 -0.012 1.305
C5 0.769 -0.104 0.407 -0.619 0.312 -0.926
C6 -1.027 -0.009 -0.017 0.626 0.833 -0.907
C7 -0.433 0.578 -2.322 1.730 0.568 0.050
C8 -0.836 2.353 2.816 1.663 0.957 1.416
O9 -0.249 -1.917 0.694 1.585 -0.378 1.049
H10 -0.461 -0.602 0.411 -2.595 -2.398 0.000
H11 -0.082 0.080 -0.086 -0.342 -1.263 0.527
H12 -0.093 0.163 -0.191 -1.323 0.633 -1.672
H13 0.118 -0.223 0.144 0.834 1.606 -1.647
H14 0.818 -0.014 -0.272 2.681 0.566 -0.424
H15 0.980 -0.664 -0.684 0.719 1.419 1.833
H16 -0.182 -0.288 -0.414 2.550 1.270 1.984

# CC[C@H]1NC(=O)[C@H]1c1ccc(OC)cc1

Energy above the relaxed shape: 2.579 eV

atom Fx Fy Fz x y z
C1 -1.376 3.128 -2.552 -0.206 -1.182 -3.641
C2 4.551 -4.894 4.220 -0.510 -0.599 -2.311
C3 0.607 5.678 0.142 -1.186 -1.811 -1.387
N4 2.312 -4.282 -1.459 -0.465 -2.935 -1.105
C5 -4.142 6.388 -5.918 -0.419 -2.887 0.272
O6 3.587 -4.787 5.861 0.067 -3.473 1.092
C7 2.179 -0.211 -0.785 -1.291 -1.521 0.168
C8 4.218 -5.873 0.552 -0.690 -0.238 0.718
C9 -4.941 4.868 -0.992 -1.323 0.887 0.687
C10 2.435 0.392 1.070 -0.851 2.089 1.179
C11 -1.201 -1.842 -0.542 0.448 2.151 1.756
O12 -3.588 0.993 -1.566 0.920 3.285 2.262
C13 3.067 1.372 0.622 2.130 3.310 2.802
C14 1.290 -2.974 -0.672 1.139 0.947 1.832
C15 -2.043 1.769 -0.089 0.648 -0.282 1.285
H16 0.535 -1.313 0.363 0.404 -2.036 -3.673
H17 -0.780 -1.019 0.653 0.358 -0.403 -4.267
H18 1.088 -0.280 0.174 -1.192 -1.332 -4.167
H19 -2.307 0.354 -1.381 0.546 -0.485 -1.718
H20 -1.382 1.959 -0.113 -1.048 0.269 -2.235
H21 -2.458 -1.211 -1.015 -2.121 -1.835 -1.809
H22 -0.624 1.207 1.120 -0.096 -3.676 -1.760
H23 -1.564 -0.056 0.695 -2.267 -1.711 0.489
H24 1.540 -0.395 0.664 -2.377 0.963 0.237
H25 -0.814 0.586 -0.309 -1.383 3.002 1.209
H26 0.195 -0.789 -0.140 2.288 4.370 3.105
H27 -0.187 0.057 0.508 2.913 3.021 2.070
H28 0.430 -0.585 0.706 2.161 2.696 3.675
H29 -0.432 1.017 0.120 2.146 0.757 2.229
H30 -0.198 0.740 0.060 1.196 -1.233 1.347

# CC[C@H]1CC[C@H]1CN

Energy above the relaxed shape: 2.082 eV

atom Fx Fy Fz x y z
C1 0.025 0.038 0.019 -2.493 0.733 -1.420
C2 -0.010 -0.025 -0.027 -1.316 -0.177 -1.094
C3 -0.170 -0.396 0.230 -0.137 0.608 -0.558
C4 -0.011 0.002 0.036 -0.257 1.285 0.827
C5 0.306 1.441 -0.229 1.227 0.938 1.078
C6 0.883 2.311 0.803 1.135 -0.123 -0.044
C7 -2.975 -5.906 -7.740 0.991 -1.331 0.735
N8 1.344 0.840 2.323 2.055 -2.145 1.131
H9 -0.003 -0.009 -0.005 -3.348 0.168 -1.787
H10 -0.009 0.004 -0.004 -2.811 1.284 -0.534
H11 -0.006 0.007 -0.002 -2.220 1.463 -2.183
H12 -0.009 -0.007 0.037 -1.015 -0.727 -1.990
H13 0.033 -0.014 -0.011 -1.627 -0.924 -0.360
H14 0.115 -0.061 0.027 0.162 1.357 -1.296
H15 0.007 -0.005 0.004 -0.543 2.334 0.858
H16 -0.005 0.006 -0.011 -0.922 0.721 1.483
H17 0.032 -0.014 -0.042 1.499 0.588 2.074
H18 -0.018 0.187 0.134 1.883 1.763 0.807
H19 -0.064 -0.241 0.113 1.975 -0.153 -0.742
H20 -0.899 0.425 1.627 0.083 -1.516 1.221
H21 0.440 1.837 2.176 0.574 -2.183 -0.319
H22 -0.280 0.219 -0.206 2.819 -2.206 0.469
H23 1.274 -0.638 0.747 2.384 -1.561 1.889

# O=[N+]([O-])[C@H]1C[C@H]1/C=C/CF

Energy above the relaxed shape: 8.634 eV

atom Fx Fy Fz x y z
O1 4.043 -8.896 5.833 2.210 -1.582 0.068
N2 -7.776 4.278 -11.387 1.895 -0.753 -0.578
O3 3.235 -0.315 3.506 1.065 -0.880 -1.758
C4 0.726 5.013 1.287 1.788 0.492 -0.106
C5 2.656 0.743 2.470 1.154 1.695 -0.855
C6 24.644 15.451 4.381 0.363 0.911 0.210
C7 -24.897 -8.587 -3.304 -0.695 0.488 0.169
C8 0.353 -5.863 3.234 -1.063 -0.579 0.818
C9 2.187 8.992 -1.105 -2.389 -1.629 0.739
F10 -0.180 -0.880 1.358 -3.278 -0.853 -0.078
H11 -1.124 -0.112 -0.264 2.633 0.716 0.583
H12 -0.513 -0.479 -2.344 0.800 1.485 -1.790
H13 -2.152 -2.330 0.259 1.811 2.698 -0.763
H14 -0.377 -2.063 -2.664 0.555 1.741 1.385
H15 1.253 0.266 0.124 -1.576 0.848 -0.438
H16 -2.024 0.077 -0.971 -0.166 -0.957 1.491
H17 -1.449 -0.793 1.941 -2.645 -1.731 1.725
H18 1.398 -4.502 -2.355 -2.132 -2.339 0.124

# N#CCCC(=O)/C=C(/O)CC(=O)O

Energy above the relaxed shape: 0.231 eV

atom Fx Fy Fz x y z
N1 0.012 0.009 0.016 -3.492 -1.481 -4.365
C2 -0.013 -0.013 -0.016 -3.090 -1.030 -3.379
C3 0.019 0.021 -0.027 -2.554 -0.471 -2.139
C4 -0.023 0.027 0.016 -1.056 -0.722 -2.019
C5 -0.035 -0.010 0.011 -0.506 -0.167 -0.718
O6 0.001 -0.017 -0.038 -1.261 0.344 0.101
C7 0.097 -0.017 -0.094 0.931 -0.302 -0.546
C8 -0.764 -0.242 0.375 1.605 0.071 0.564
O9 -0.121 0.151 0.120 2.929 -0.097 0.589
C10 4.506 3.061 -1.464 0.856 0.632 1.788
C11 -0.699 -0.543 -0.014 1.776 0.893 2.983
O12 -0.186 0.143 -0.223 2.974 0.723 3.069
O13 0.103 0.105 0.134 1.047 1.319 4.015
H14 0.000 -0.004 0.005 -2.763 0.597 -2.115
H15 -0.010 -0.014 0.017 -3.080 -0.910 -1.295
H16 0.013 -0.016 -0.001 -0.840 -1.791 -2.059
H17 0.004 0.004 -0.007 -0.518 -0.271 -2.854
H18 -0.014 0.031 -0.028 1.507 -0.733 -1.353
H19 0.004 -0.014 0.022 3.266 0.167 1.466
H20 -2.842 -1.970 0.941 0.057 0.086 2.044
H21 -0.031 -0.720 0.247 0.495 1.646 1.492
H22 -0.022 0.031 0.008 1.654 1.449 4.756

# C[S@](=O)/C=C/C=C\C=C/F

Energy above the relaxed shape: 1.298 eV

atom Fx Fy Fz x y z
C1 -0.955 0.087 0.162 1.374 -2.948 -1.953
S2 16.824 -2.743 4.008 0.319 -2.867 -0.425
O3 -14.719 2.828 -3.798 -0.940 -2.686 -0.709
C4 -1.250 -0.356 -0.398 1.138 -1.329 0.141
C5 0.300 0.164 0.112 0.292 -0.311 0.344
C6 -0.133 0.082 0.024 0.708 0.986 0.834
C7 0.028 0.037 0.017 -0.110 2.040 1.034
C8 0.050 0.019 0.013 -1.537 2.053 0.788
C9 -0.043 -0.025 -0.016 -2.315 3.113 1.006
F10 0.010 0.020 0.008 -1.821 4.265 1.480
H11 0.118 0.003 -0.223 1.071 -2.089 -2.546
H12 0.045 -0.006 -0.144 1.088 -3.876 -2.441
H13 -0.175 0.041 0.314 2.446 -2.938 -1.763
H14 -0.026 -0.236 -0.070 2.200 -1.288 0.349
H15 -0.046 0.113 0.004 -0.752 -0.497 0.120
H16 -0.011 -0.016 -0.005 1.762 1.108 1.055
H17 -0.010 -0.008 -0.010 0.319 2.960 1.409
H18 -0.014 -0.012 -0.003 -2.034 1.175 0.404
H19 0.006 0.009 0.004 -3.379 3.156 0.833